**Enthalpies of isomers (calculated, isolated molecules, 298.15 K)**

C14H23BBrFN2O4 (±0.3 kcal/mol)

isomer,ΔH relative to the lowest isomer listed (kcal/mol)
O=C(O)[C@]1(F)C[C@@H]2CCC[C@@H]2N1CN(B(O)O)C1(Br)CCCC1,0.0
O=C(O)[C@]1(F)C[C@H]2CCC[C@H]2N1CN(B(O)O)C1(Br)CCCC1,3.9
O=C(O)[C@]1(F)C[C@@H]2CCC[C@H]2N1CN(B(O)O)C1(Br)CCCC1,13.5

C8H16O2SSi (±0.2 kcal/mol)

isomer,ΔH relative to the lowest isomer listed (kcal/mol)
CS/C(O)=C\C(=O)C[Si](C)(C)C,13.9
CS/C(O)=C/C(=O)C[Si](C)(C)C,0.0

C12H11F3OS (±0.7 kcal/mol)

isomer,ΔH relative to the lowest isomer listed (kcal/mol)
C[S@](=O)/C=C/C=C/c1ccc(C(F)(F)F)cc1,26.9
C=CO[C@H](S)/C=C/c1ccc(C(F)(F)F)cc1,23.9
C=CCSC(=O)Cc1ccc(C(F)(F)F)cc1,0.0
CS/C=C/C(=O)Cc1ccc(C(F)(F)F)cc1,2.9
CS[C@H](C=O)/C=C/c1ccc(C(F)(F)F)cc1,8.9
C=CCC(=S)OCc1ccc(C(F)(F)F)cc1,14.4